## Effects of one substituent (calculated, gas phase, 298.15 K, machine-learned potential, ±2 kJ/mol)

### Deprotonation enthalpy

substituent: molecule | product | deprotonation enthalpy (kJ/mol)
carboxy: O=C(O)CNC(=O)CN[N+](=O)[O-] | O=C(O)CNC(=O)[CH-]N[N+](=O)[O-] | 1408
methylsulfonyl: CS(=O)(=O)CNC(=O)CN[N+](=O)[O-] | CS(=O)(=O)CNC(=O)[CH-]N[N+](=O)[O-] | 1424
bromo: O=C(CN[N+](=O)[O-])NCBr | O=C([CH-]N[N+](=O)[O-])NCBr | 1431
formyl: O=CCNC(=O)CN[N+](=O)[O-] | O=CCNC(=O)[CH-]N[N+](=O)[O-] | 1460
methoxy: COCNC(=O)CN[N+](=O)[O-] | COCNC(=O)[CH-]N[N+](=O)[O-] | 1461
amino: NCNC(=O)CN[N+](=O)[O-] | NCNC(=O)[CH-]N[N+](=O)[O-] | 1464
methoxycarbonyl: COC(=O)CNC(=O)CN[N+](=O)[O-] | COC(=O)CNC(=O)[CH-]N[N+](=O)[O-] | 1473
H: CNC(=O)CN[N+](=O)[O-] | CNC(=O)[CH-]N[N+](=O)[O-] | 1479

### Oxidation of the sulfur atom with hydrogen peroxide with OO

substituent: molecule | product | reaction enthalpy (kJ/mol)
amino: CC(C)(C)CSCN | CC(C)(C)CS(=O)CN + O | -219
H: CSCC(C)(C)C | CS(=O)CC(C)(C)C + O | -218
mercapto: CC(C)(C)CSCS | CC(C)(C)CS(=O)CS + O | -218
aminomethyl: CC(C)(C)CSCCN | CC(C)(C)CS(=O)CCN + O | -218
phenyl: CC(C)(C)CSCc1ccccc1 | CC(C)(C)CS(=O)Cc1ccccc1 + O | -217
acetamido: CC(=O)NCSCC(C)(C)C | CC(=O)NCS(=O)CC(C)(C)C + O | -216
tert-butyl: CC(C)(C)CSCC(C)(C)C | CC(C)(C)CS(=O)CC(C)(C)C + O | -213
vinyl: C=CCSCC(C)(C)C | C=CCS(=O)CC(C)(C)C + O | -212
bromo: CC(C)(C)CSCBr | CC(C)(C)CS(=O)CBr + O | -208
formyl: CC(C)(C)CSCC=O | CC(C)(C)CS(=O)CC=O + O | -204
methoxy: COCSCC(C)(C)C | COCS(=O)CC(C)(C)C + O | -203
methylsulfonyl: CC(C)(C)CSCS(C)(=O)=O | CC(C)(C)CS(=O)CS(C)(=O)=O + O | -202

### Proton affinity

substituent: molecule | product | proton affinity (kJ/mol)
cyano: N#CC1NC(=O)NC1=O | N#CC1NC(=[OH+])NC1=O | 780
bromo: O=C1NC(=O)C(Br)N1 | O=C1NC(=[OH+])NC1Br | 801
methylsulfonyl: CS(=O)(=O)C1NC(=O)NC1=O | CS(=O)(=O)C1NC(=[OH+])NC1=O | 812
cyanomethyl: N#CCC1NC(=O)NC1=O | N#CCC1NC(=[OH+])NC1=O | 812
hydroxy: O=C1NC(=O)C(O)N1 | O=C1NC(=[OH+])NC1O | 814
ethynyl: C#CC1NC(=O)NC1=O | C#CC1NC(=[OH+])NC1=O | 821
4-pyridyl: O=C1NC(=O)C(c2ccncc2)N1 | O=C1NC(=[OH+])NC1c1ccncc1 | 822
fluoromethyl: O=C1NC(=O)C(CF)N1 | O=C1NC(=[OH+])NC1CF | 824
amino: NC1NC(=O)NC1=O | NC1NC(=[OH+])NC1=O | 832
isopropenyl: C=C(C)C1NC(=O)NC1=O | C=C(C)C1NC(=[OH+])NC1=O | 838
2-thienyl: O=C1NC(=O)C(c2cccs2)N1 | O=C1NC(=[OH+])NC1c1cccs1 | 839
allyl: C=CCC1NC(=O)NC1=O | C=CCC1NC(=[OH+])NC1=O | 843